# Reaction energies, calculated (isolated molecules, 298.15 K, ±0.6 kcal/mol)

| reaction | type | ΔH (kcal/mol) |
| --- | --- | --- |
| C=CC1CCN(CC)C(=O)C1 + hydrogen, [H][H] -> CCC1CCN(CC)C(=O)C1 | hydrogenation of the C=C bond | -30.2 |
| C=CC1CCN(CC)C(=O)C1 + chlorine, ClCl -> C=CC1CCN(C(C)Cl)C(=O)C1 + hydrogen chloride, Cl | chlorination of a saturated carbon | -31.4 |
| C=CC1CCN(CC)C(=O)C1 + hydrogen bromide, Br -> CCN1CCC(C(C)Br)CC1=O | addition of hydrogen bromide to the C=C bond | -19.5 |
| C=CC1CCN(CC)C(=O)C1 + hydrogen chloride, Cl -> CCN1CCC(C(C)Cl)CC1=O | addition of hydrogen chloride to the C=C bond | -17.6 |
| C=CC1CCO1 + water, O -> OCCC1CCO1 | addition of water to the C=C bond | -11.1 |
| C=CC1CCO1 + chlorine, ClCl -> C=CC1OCC1Cl + hydrogen chloride, Cl | chlorination of a saturated carbon | -29.9 |
| C=CC1CCO1 + methane, C -> ethylene, C=C + CC1CCO1 | exchange of groups with methane | 4.0 |
| C=CC1CCO1 + water, O -> CC(O)C1CCO1 | addition of water to the C=C bond | -15.5 |